## Conformers, computed (gas phase, atoms numbered as in the SMILES, hydrogens last, ±0.1 kcal/mol)

### CC(C)C[Si@@](CP(C)C)(c1ncncn1)[C@@H](/C=C\CO)CN

| conformer | shape | energy above the lowest (kcal/mol) |
| --- | --- | --- |
| 1 | C1-C2-C4-Si5 -54°; C2-C4-Si5-C6 -50°; C4-Si5-C6-P7 -157°; Si5-C6-P7-C8 -73°; C4-Si5-C10-N11 68°; hydrogen bond O20-H···N22 2.04 Å | 0.00 |
| 2 | C1-C2-C4-Si5 177°; C2-C4-Si5-C6 83°; C4-Si5-C6-P7 35°; Si5-C6-P7-C8 165°; C4-Si5-C10-N11 -163° | 1.56 |
| 3 | C1-C2-C4-Si5 174°; C2-C4-Si5-C6 -154°; C4-Si5-C6-P7 -13°; Si5-C6-P7-C8 -73°; C4-Si5-C10-N11 105°; hydrogen bond O20-H···N22 2.00 Å | 2.13 |
| 4 | C1-C2-C4-Si5 -65°; C2-C4-Si5-C6 -41°; C4-Si5-C6-P7 61°; Si5-C6-P7-C8 71°; C4-Si5-C10-N11 6° | 3.26 |
| 5 | C1-C2-C4-Si5 178°; C2-C4-Si5-C6 -47°; C4-Si5-C6-P7 -73°; Si5-C6-P7-C8 -167°; C4-Si5-C10-N11 49° | 4.14 |

### C=Cc1cc(F)ccn1

| conformer | shape | energy above the lowest (kcal/mol) |
| --- | --- | --- |
| 1 | C1-C2-C3-C4 -180° | 0.00 |
| 2 | C1-C2-C3-C4 -1° | 0.63 |

15
C=Cc1cc(F)ccn1 conformer 1, 0.00 kcal/mol
C 0.4714 -1.0319 -2.6151
C 0.9442 -0.2511 -1.6415
C 0.2523 -0.0256 -0.3648
C 0.8319 0.8150 0.5872
C 0.1583 0.9981 1.7777
F 0.6850 1.7961 2.7111
C -1.0472 0.3719 2.0174
C -1.5361 -0.4415 0.9990
N -0.9204 -0.6458 -0.1617
H -0.4718 -1.5448 -2.4975
H 1.0223 -1.1640 -3.5340
H 1.8904 0.2611 -1.7644
H 1.7755 1.3080 0.4068
H -1.5764 0.5096 2.9473
H -2.4793 -0.9552 1.1327

15
C=Cc1cc(F)ccn1 conformer 2, 0.63 kcal/mol
C 2.5183 0.2275 -1.2124
C 1.3187 -0.3372 -1.3691
C 0.1770 -0.2118 -0.4522
C 0.2396 0.5324 0.7301
C -0.8910 0.5813 1.5130
F -0.8694 1.2841 2.6496
C -2.0490 -0.0806 1.1474
C -2.0040 -0.7901 -0.0440
N -0.9309 -0.8646 -0.8333
H 3.2964 0.0737 -1.9445
H 2.7619 0.8512 -0.3639
H 1.1146 -0.9541 -2.2339
H 1.1319 1.0565 1.0350
H -2.9350 -0.0403 1.7611
H -2.8792 -1.3281 -0.3830

### C#CC[C@@H](O)[C@H](O)COC(C)=O

| conformer | shape | energy above the lowest (kcal/mol) |
| --- | --- | --- |
| 1 | C2-C3-C4-O5 55°; C3-C4-O5-H17 -49°; C3-C4-C6-O7 -66°; C4-C6-O7-H19 -44°; C4-C6-C8-O9 -58°; hydrogen bond O7-H···O5 2.18 Å | 0.00 |
| 2 | C2-C3-C4-O5 168°; C3-C4-O5-H17 161°; C3-C4-C6-O7 -162°; C4-C6-O7-H19 -104°; C4-C6-C8-O9 44°; hydrogen bond O5-H···O7 2.05 Å; hydrogen bond O7-H···O12 1.84 Å | 0.03 |
| 3 | C2-C3-C4-O5 55°; C3-C4-O5-H17 -47°; C3-C4-C6-O7 -63°; C4-C6-O7-H19 -50°; C4-C6-C8-O9 -176° | 0.18 |
| 4 | C2-C3-C4-O5 62°; C3-C4-O5-H17 -54°; C3-C4-C6-O7 63°; C4-C6-O7-H19 -159°; C4-C6-C8-O9 72°; hydrogen bond O7-H···O12 2.03 Å | 0.38 |
| 5 | C2-C3-C4-O5 56°; C3-C4-O5-H17 -55°; C3-C4-C6-O7 -171°; C4-C6-O7-H19 41°; C4-C6-C8-O9 61°; hydrogen bond O7-H···O5 2.10 Å | 0.48 |

### C/C=N\CS

| conformer | shape | energy above the lowest (kcal/mol) |
| --- | --- | --- |
| 1 | C2-N3-C4-S5 -82°; N3-C4-S5-H12 -58° | 0.00 |
| 2 | C2-N3-C4-S5 95°; N3-C4-S5-H12 -68° | 0.82 |
| 3 | C2-N3-C4-S5 82°; N3-C4-S5-H12 170° | 1.63 |
| 4 | C2-N3-C4-S5 180°; N3-C4-S5-H12 178° | 2.55 |

12
C/C=N\CS conformer 1, 0.00 kcal/mol
C -0.5281 -1.1515 0.9857
C -1.1218 -0.3770 -0.1510
N -0.5523 0.3813 -1.0002
C 0.8858 0.5575 -0.9364
S 1.3825 1.7886 0.3031
H -1.0019 -0.8328 1.9143
H -0.7509 -2.2117 0.8604
H 0.5435 -1.0220 1.0911
H -2.2014 -0.4651 -0.2569
H 1.4305 -0.3496 -0.6685
H 1.2321 0.8876 -1.9101
H 0.6820 2.7945 -0.2316

12
C/C=N\CS conformer 2, 0.82 kcal/mol
C 1.0749 0.0057 1.0192
C -0.0787 -0.9233 0.7713
N -1.0821 -0.7806 0.0011
C -1.2066 0.4480 -0.7578
S -0.5216 0.2946 -2.4286
H 1.0073 0.4192 2.0264
H 1.1326 0.8272 0.3114
H 2.0051 -0.5597 0.9701
H -0.0472 -1.8582 1.3271
H -2.2642 0.6399 -0.9222
H -0.7758 1.3185 -0.2648
H 0.7563 0.1687 -2.0531

12
C/C=N\CS conformer 3, 1.63 kcal/mol
C -0.9913 0.8134 0.9426
C -0.6578 -0.6477 0.9314
N 0.0231 -1.3184 0.0895
C 0.5714 -0.6293 -1.0636
S 2.1200 0.1782 -0.5335
H -2.0737 0.9402 0.9782
H -0.5900 1.3567 0.0935
H -0.5875 1.2596 1.8518
H -1.0465 -1.2192 1.7720
H 0.8085 -1.3687 -1.8212
H -0.1076 0.1145 -1.4811
H 2.5314 0.5207 -1.7597

12
C/C=N\CS conformer 4, 2.55 kcal/mol
C 0.1690 -1.7259 0.1250
C -0.6252 -0.7236 0.9061
N -0.6942 0.5350 0.7443
C 0.0800 1.1383 -0.3261
S -0.2717 2.9196 -0.2482
H -0.5007 -2.4830 -0.2837
H 0.8619 -2.2414 0.7907
H 0.7329 -1.2815 -0.6896
H -1.2224 -1.1252 1.7218
H -0.2198 0.7520 -1.3000
H 1.1482 0.9738 -0.1861
H 0.5421 3.2620 -1.2545

### CC(=O)O[C@H]1C=C[C@@H](CCO)C=C1

| conformer | shape | energy above the lowest (kcal/mol) |
| --- | --- | --- |
| 1 | C1-C2-O4-C5 -179°; C2-O4-C5-C6 79°; C7-C8-C9-C10 59°; C8-C9-C10-O11 70°; C9-C10-O11-H25 -69° | 0.00 |
| 2 | C1-C2-O4-C5 179°; C2-O4-C5-C6 158°; C7-C8-C9-C10 -174°; C8-C9-C10-O11 58°; C9-C10-O11-H25 178° | 1.08 |
| 3 | C1-C2-O4-C5 179°; C2-O4-C5-C6 158°; C7-C8-C9-C10 65°; C8-C9-C10-O11 179°; C9-C10-O11-H25 66° | 1.60 |
| 4 | C1-C2-O4-C5 -178°; C2-O4-C5-C6 79°; C7-C8-C9-C10 -64°; C8-C9-C10-O11 -174°; C9-C10-O11-H25 -64° | 2.13 |
| 5 | C1-C2-O4-C5 179°; C2-O4-C5-C6 158°; C7-C8-C9-C10 -77°; C8-C9-C10-O11 66°; C9-C10-O11-H25 176° | 2.17 |

### CC(=O)O[C@H]1C=C[C@H](CCO)C=C1

| conformer | shape | energy above the lowest (kcal/mol) |
| --- | --- | --- |
| 1 | C1-C2-O4-C5 -179°; C2-O4-C5-C6 79°; C7-C8-C9-C10 -62°; C8-C9-C10-O11 -72°; C9-C10-O11-H25 64° | 0.00 |
| 2 | C1-C2-O4-C5 -179°; C2-O4-C5-C6 80°; C7-C8-C9-C10 175°; C8-C9-C10-O11 -56°; C9-C10-O11-H25 -178° | 0.40 |
| 3 | C1-C2-O4-C5 -179°; C2-O4-C5-C6 80°; C7-C8-C9-C10 172°; C8-C9-C10-O11 -56°; C9-C10-O11-H25 -67° | 0.76 |
| 4 | C1-C2-O4-C5 -178°; C2-O4-C5-C6 80°; C7-C8-C9-C10 -62°; C8-C9-C10-O11 -179°; C9-C10-O11-H25 -178° | 0.84 |
| 5 | C1-C2-O4-C5 179°; C2-O4-C5-C6 157°; C7-C8-C9-C10 172°; C8-C9-C10-O11 -62°; C9-C10-O11-H25 75° | 1.32 |